Geometry (computed, gas phase, Å, at the energy minimum)

24
C9H14O
C 0.909 0.271 0.424
C -0.617 -1.710 0.014
H 0.975 0.023 1.490
H 2.254 1.226 -1.029
O -1.705 -1.024 -2.512
C -1.816 -0.778 -0.110
H 3.171 0.911 1.877
C 3.208 1.188 0.831
C 0.690 -1.021 -0.368
C 2.185 0.937 0.016
C -0.285 1.207 0.222
H -0.136 2.127 0.789
H 4.107 1.672 0.477
H -2.992 0.262 -1.667
C -2.191 -0.493 -1.544
H -0.332 1.490 -0.836
C -1.593 0.541 0.637
H -0.770 -2.588 -0.613
H -2.435 1.216 0.465
H -1.569 0.335 1.710
H -2.706 -1.258 0.315
H -0.554 -2.054 1.050
H 1.528 -1.699 -0.203
H 0.676 -0.784 -1.435
SMILES: C=C[C@@H]1CC[C@H](C=O)CC1